# Bond dissociation enthalpy by substituent, computed (isolated molecules, 298.15 K, machine-learned potential, ±3 kJ/mol)

substituent	molecule	product	bond dissociation enthalpy (kJ/mol)
trifluoromethyl	CC(C)CNS(=O)(=O)c1cccc(C(F)(F)F)c1	CC(C)C[NH] + O=[S](=O)c1cccc(C(F)(F)F)c1	315
dimethylamino	CC(C)CNS(=O)(=O)c1cccc(N(C)C)c1	CC(C)C[NH] + CN(C)c1cccc([S](=O)=O)c1	310
methylsulfonyl	CC(C)CNS(=O)(=O)c1cccc(S(C)(=O)=O)c1	CC(C)C[NH] + CS(=O)(=O)c1cccc([S](=O)=O)c1	318
methyl	Cc1cccc(S(=O)(=O)NCC(C)C)c1	Cc1cccc([S](=O)=O)c1 + CC(C)C[NH]	311
carbamoyl	CC(C)CNS(=O)(=O)c1cccc(C(N)=O)c1	CC(C)C[NH] + NC(=O)c1cccc([S](=O)=O)c1	314
formyl	CC(C)CNS(=O)(=O)c1cccc(C=O)c1	CC(C)C[NH] + O=Cc1cccc([S](=O)=O)c1	314
cyano	CC(C)CNS(=O)(=O)c1cccc(C#N)c1	CC(C)C[NH] + N#Cc1cccc([S](=O)=O)c1	316
acetoxy	CC(=O)Oc1cccc(S(=O)(=O)NCC(C)C)c1	CC(=O)Oc1cccc([S](=O)=O)c1 + CC(C)C[NH]	317